**Vibrations, computed (gas phase, harmonic)**

**CO[C@@H]1C[C@@H](P(C)C)[C@@H]1Cl, C7H14ClOP**

Vibrational wavenumbers, cm⁻¹: 55, 64, 100, 122, 164, 178, 185, 192, 215, 235, 251, 281, 292, 351, 464, 558, 668, 681, 714, 730, 753, 825, 874, 883, 927, 965, 968, 983, 1012, 1036, 1066, 1130, 1180, 1186, 1195, 1201, 1256, 1264, 1270, 1278, 1310, 1317, 1332, 1394, 1465, 1468, 1476, 1480, 1481, 1491, 1502, 1514, 3002, 3005, 3025, 3027, 3066, 3067, 3076, 3110, 3114, 3115, 3126, 3128, 3138, 3149
Zero-point energy: 5.463 eV
Entropy at 298.15 K (vibrations below 60 cm^-1 counted as 60): 465.5 J/(mol K)
Rotational constants (GHz): 1.612, 0.575, 0.499

**CO[C@@H]1C[C@@H](P(C)C)C[C@H]1C(=O)O[C@@H]1CCCO1, C13H23O4P**

Vibrational wavenumbers, cm⁻¹: 8, 25, 42, 51, 61, 67, 80, 105, 131, 134, 168, 190, 195, 201, 212, 213, 251, 256, 290, 300, 313, 359, 420, 434, 453, 481, 535, 641, 661, 690, 729, 744, 760, 776, 812, 825, 854, 858, 875, 880, 902, 924, 931, 946, 952, 963, 966, 970, 981, 1006, 1013, 1056, 1075, 1082, 1101, 1127, 1141, 1150, 1179, 1187, 1193, 1204, 1218, 1229, 1245, 1255, 1260, 1284, 1300, 1314, 1319, 1324, 1331, 1340, 1344, 1351, 1357, 1381, 1393, 1407, 1414, 1467, 1469, 1476, 1478, 1483, 1485, 1492, 1502, 1505, 1506, 1516, 1539, 1776, 3001, 3005, 3011, 3021, 3023, 3044, 3047, 3061, 3066, 3072, 3080, 3093, 3108, 3109, 3110, 3110, 3119, 3125, 3126, 3135, 3143, 3143, 3149
Zero-point energy: 9.595 eV
Entropy at 298.15 K (vibrations below 60 cm^-1 counted as 60): 617.2 J/(mol K)
Rotational constants (GHz): 0.801, 0.167, 0.150

**CO[C@@H]1C[C@H](P(C)C)C[C@@H]1C(=O)O[C@H]1CCCO1, C13H23O4P**

Vibrational wavenumbers, cm⁻¹: 21, 44, 49, 57, 85, 91, 103, 132, 142, 160, 174, 182, 190, 210, 216, 232, 246, 269, 284, 294, 345, 398, 438, 447, 462, 484, 511, 605, 631, 665, 686, 727, 760, 781, 790, 825, 851, 861, 872, 886, 899, 910, 927, 931, 945, 965, 969, 974, 992, 1021, 1027, 1048, 1056, 1094, 1104, 1129, 1148, 1164, 1177, 1190, 1199, 1208, 1224, 1234, 1261, 1266, 1274, 1296, 1305, 1317, 1325, 1328, 1331, 1339, 1342, 1351, 1353, 1371, 1394, 1402, 1411, 1463, 1466, 1477, 1480, 1483, 1488, 1492, 1502, 1503, 1505, 1519, 1538, 1774, 2984, 3008, 3015, 3027, 3031, 3056, 3065, 3068, 3073, 3075, 3083, 3105, 3108, 3114, 3117, 3120, 3122, 3124, 3124, 3133, 3141, 3146, 3149
Zero-point energy: 9.614 eV
Entropy at 298.15 K (vibrations below 60 cm^-1 counted as 60): 602.0 J/(mol K)
Rotational constants (GHz): 0.457, 0.330, 0.239